## Computed bond lengths and angles (gas phase, atoms numbered as in the SMILES, hydrogens last)

### CCO[C@@H](O)C1CCCCCC1

| bond | length (Å) |
| --- | --- |
| C1-C2 | 1.509 |
| C2-O3 | 1.422 |
| O3-C4 | 1.399 |
| C4-O5 | 1.409 |
| C4-C6 | 1.524 |
| C6-C7 | 1.533 |
| C7-C8 | 1.532 |
| C8-C9 | 1.527 |
| C9-C10 | 1.524 |
| C10-C11 | 1.528 |
| C11-C12 | 1.530 |
| C12-C6 | 1.533 |
| C1-H13 | 1.089 |
| C1-H14 | 1.088 |
| C1-H15 | 1.088 |
| C2-H16 | 1.091 |
| C2-H17 | 1.096 |
| C4-H18 | 1.097 |
| O5-H19 | 0.962 |
| C6-H20 | 1.097 |
| C7-H21 | 1.092 |
| C7-H22 | 1.090 |
| C8-H23 | 1.094 |
| C8-H24 | 1.091 |
| C9-H25 | 1.092 |
| C9-H26 | 1.094 |
| C10-H27 | 1.092 |
| C10-H28 | 1.095 |
| C11-H29 | 1.091 |
| C11-H30 | 1.094 |
| C12-H31 | 1.088 |
| C12-H32 | 1.095 |

| angle | value (degrees) |
| --- | --- |
| C1-C2-O3 | 107.9 |
| C2-O3-C4 | 113.4 |
| O3-C4-O5 | 111.1 |
| O3-C4-C6 | 107.7 |
| O5-C4-C6 | 113.0 |
| C4-C6-C7 | 110.6 |
| C4-C6-C12 | 109.7 |
| C7-C6-C12 | 114.6 |
| C6-C7-C8 | 115.8 |
| C7-C8-C9 | 113.1 |
| C8-C9-C10 | 115.3 |
| C9-C10-C11 | 115.7 |
| C10-C11-C12 | 113.6 |
| C11-C12-C6 | 115.7 |

### CCO[C@@H](O)C[C@@H](C)C(F)(F)c1nnn[nH]1

| bond | length (Å) |
| --- | --- |
| C1-C2 | 1.508 |
| C2-O3 | 1.424 |
| O3-C4 | 1.397 |
| C4-O5 | 1.405 |
| C4-C6 | 1.516 |
| C6-C7 | 1.527 |
| C7-C8 | 1.525 |
| C7-C9 | 1.513 |
| C9-F10 | 1.361 |
| C9-F11 | 1.372 |
| C9-C12 | 1.498 |
| C12:N13 | 1.310 |
| N13:N14 | 1.361 |
| N14:N15 | 1.289 |
| N15:N16 | 1.342 |
| N16:C12 | 1.338 |
| C1-H17 | 1.088 |
| C1-H18 | 1.089 |
| C1-H19 | 1.088 |
| C2-H20 | 1.091 |
| C2-H21 | 1.096 |
| C4-H22 | 1.094 |
| O5-H23 | 0.962 |
| C6-H24 | 1.091 |
| C6-H25 | 1.092 |
| C7-H26 | 1.091 |
| C8-H27 | 1.090 |
| C8-H28 | 1.087 |
| C8-H29 | 1.089 |
| N16-H30 | 1.005 |

| angle | value (degrees) |
| --- | --- |
| C1-C2-O3 | 107.9 |
| C2-O3-C4 | 113.5 |
| O3-C4-O5 | 112.3 |
| O3-C4-C6 | 107.2 |
| O5-C4-C6 | 111.3 |
| C4-C6-C7 | 113.1 |
| C6-C7-C8 | 112.7 |
| C6-C7-C9 | 109.7 |
| C8-C7-C9 | 110.4 |
| C7-C9-F10 | 110.7 |
| C7-C9-F11 | 111.0 |
| C7-C9-C12 | 114.3 |
| F10-C9-F11 | 105.6 |
| F10-C9-C12 | 107.9 |

### CCO[C@@H](O)C[C@H](C)C(F)(F)c1nnn[nH]1

| bond | length (Å) |
| --- | --- |
| C1-C2 | 1.508 |
| C2-O3 | 1.426 |
| O3-C4 | 1.406 |
| C4-O5 | 1.399 |
| C4-C6 | 1.524 |
| C6-C7 | 1.533 |
| C7-C8 | 1.529 |
| C7-C9 | 1.519 |
| C9-F10 | 1.366 |
| C9-F11 | 1.365 |
| C9-C12 | 1.497 |
| C12:N13 | 1.310 |
| N13:N14 | 1.361 |
| N14:N15 | 1.288 |
| N15:N16 | 1.343 |
| N16:C12 | 1.332 |
| C1-H17 | 1.088 |
| C1-H18 | 1.089 |
| C1-H19 | 1.089 |
| C2-H20 | 1.095 |
| C2-H21 | 1.091 |
| C4-H22 | 1.095 |
| O5-H23 | 0.968 |
| C6-H24 | 1.091 |
| C6-H25 | 1.090 |
| C7-H26 | 1.092 |
| C8-H27 | 1.090 |
| C8-H28 | 1.086 |
| C8-H29 | 1.088 |
| N16-H30 | 1.005 |

| angle | value (degrees) |
| --- | --- |
| C1-C2-O3 | 108.5 |
| C2-O3-C4 | 112.6 |
| O3-C4-O5 | 112.8 |
| O3-C4-C6 | 108.5 |
| O5-C4-C6 | 113.6 |
| C4-C6-C7 | 119.2 |
| C6-C7-C8 | 108.9 |
| C6-C7-C9 | 114.0 |
| C8-C7-C9 | 109.3 |
| C7-C9-F10 | 109.9 |
| C7-C9-F11 | 111.3 |
| C7-C9-C12 | 115.7 |
| F10-C9-F11 | 105.5 |
| F10-C9-C12 | 106.3 |

### CCO[C@@H](O)C[C@@]1(F)C[C@@](N)(C(=O)O)CN1

| bond | length (Å) |
| --- | --- |
| C1-C2 | 1.508 |
| C2-O3 | 1.427 |
| O3-C4 | 1.393 |
| C4-O5 | 1.406 |
| C4-C6 | 1.519 |
| C6-C7 | 1.522 |
| C7-F8 | 1.416 |
| C7-C9 | 1.528 |
| C9-C10 | 1.529 |
| C10-N11 | 1.467 |
| C10-C12 | 1.531 |
| C12=O13 | 1.202 |
| C12-O14 | 1.332 |
| C10-C15 | 1.530 |
| C15-N16 | 1.458 |
| N16-C7 | 1.429 |
| C1-H17 | 1.088 |
| C1-H18 | 1.089 |
| C1-H19 | 1.088 |
| C2-H20 | 1.091 |
| C2-H21 | 1.096 |
| C4-H22 | 1.095 |
| O5-H23 | 0.962 |
| C6-H24 | 1.090 |
| C6-H25 | 1.092 |
| C9-H26 | 1.088 |
| C9-H27 | 1.086 |
| N11-H28 | 1.013 |
| N11-H29 | 1.013 |
| O14-H30 | 0.980 |
| C15-H31 | 1.090 |
| C15-H32 | 1.094 |
| N16-H33 | 1.007 |

| angle | value (degrees) |
| --- | --- |
| C1-C2-O3 | 107.8 |
| C2-O3-C4 | 113.9 |
| O3-C4-O5 | 112.1 |
| O3-C4-C6 | 108.3 |
| O5-C4-C6 | 111.2 |
| C4-C6-C7 | 115.8 |
| C6-C7-F8 | 104.1 |
| C6-C7-C9 | 117.1 |
| C6-C7-N16 | 114.6 |
| F8-C7-C9 | 107.4 |
| F8-C7-N16 | 108.1 |
| C9-C7-N16 | 105.0 |
| C7-C9-C10 | 104.0 |
| C9-C10-N11 | 114.9 |

### CCO[C@@H](O)C[C@@]1(F)C[C@](N)(C(=O)O)CN1

| bond | length (Å) |
| --- | --- |
| C1-C2 | 1.515 |
| C2-O3 | 1.426 |
| O3-C4 | 1.399 |
| C4-O5 | 1.408 |
| C4-C6 | 1.521 |
| C6-C7 | 1.513 |
| C7-F8 | 1.444 |
| C7-C9 | 1.526 |
| C9-C10 | 1.546 |
| C10-N11 | 1.452 |
| C10-C12 | 1.524 |
| C12=O13 | 1.204 |
| C12-O14 | 1.346 |
| C10-C15 | 1.543 |
| C15-N16 | 1.456 |
| N16-C7 | 1.410 |
| C1-H17 | 1.089 |
| C1-H18 | 1.088 |
| C1-H19 | 1.090 |
| C2-H20 | 1.091 |
| C2-H21 | 1.088 |
| C4-H22 | 1.092 |
| O5-H23 | 0.962 |
| C6-H24 | 1.090 |
| C6-H25 | 1.089 |
| C9-H26 | 1.086 |
| C9-H27 | 1.088 |
| N11-H28 | 1.013 |
| N11-H29 | 1.013 |
| O14-H30 | 0.966 |
| C15-H31 | 1.093 |
| C15-H32 | 1.088 |
| N16-H33 | 1.011 |

| angle | value (degrees) |
| --- | --- |
| C1-C2-O3 | 112.0 |
| C2-O3-C4 | 113.6 |
| O3-C4-O5 | 112.2 |
| O3-C4-C6 | 105.6 |
| O5-C4-C6 | 113.7 |
| C4-C6-C7 | 114.4 |
| C6-C7-F8 | 105.5 |
| C6-C7-C9 | 116.0 |
| C6-C7-N16 | 114.4 |
| F8-C7-C9 | 105.9 |
| F8-C7-N16 | 110.2 |
| C9-C7-N16 | 104.5 |
| C7-C9-C10 | 105.5 |
| C9-C10-N11 | 109.5 |

### CCO[C@@H](O)C[C@@H]1[C@H](NOC(N)=O)[C@](NN)(C(F)F)[C@H]1OCC

| bond | length (Å) |
| --- | --- |
| C1-C2 | 1.508 |
| C2-O3 | 1.424 |
| O3-C4 | 1.396 |
| C4-O5 | 1.407 |
| C4-C6 | 1.518 |
| C6-C7 | 1.515 |
| C7-C8 | 1.550 |
| C8-N9 | 1.452 |
| N9-O10 | 1.436 |
| O10-C11 | 1.371 |
| C11-N12 | 1.361 |
| C11=O13 | 1.199 |
| C8-C14 | 1.560 |
| C14-N15 | 1.449 |
| N15-N16 | 1.427 |
| C14-C17 | 1.514 |
| C17-F18 | 1.371 |
| C17-F19 | 1.365 |
| C14-C20 | 1.562 |
| C20-O21 | 1.397 |
| O21-C22 | 1.423 |
| C22-C23 | 1.509 |
| C20-C7 | 1.528 |
| C1-H24 | 1.088 |
| C1-H25 | 1.089 |
| C1-H26 | 1.088 |
| C2-H27 | 1.095 |
| C2-H28 | 1.092 |
| C4-H29 | 1.094 |
| O5-H30 | 0.962 |
| C6-H31 | 1.091 |
| C6-H32 | 1.095 |
| C7-H33 | 1.088 |
| C8-H34 | 1.091 |
| N9-H35 | 1.015 |
| N12-H36 | 1.003 |
| N12-H37 | 1.003 |
| N15-H38 | 1.011 |
| N16-H39 | 1.010 |
| N16-H40 | 1.013 |
| C17-H41 | 1.087 |
| C20-H42 | 1.098 |
| C22-H43 | 1.095 |
| C22-H44 | 1.093 |
| C23-H45 | 1.089 |
| C23-H46 | 1.089 |
| C23-H47 | 1.089 |

| angle | value (degrees) |
| --- | --- |
| C1-C2-O3 | 108.0 |
| C2-O3-C4 | 113.2 |
| O3-C4-O5 | 111.8 |
| O3-C4-C6 | 107.2 |
| O5-C4-C6 | 112.3 |
| C4-C6-C7 | 110.8 |
| C6-C7-C8 | 121.1 |
| C6-C7-C20 | 118.3 |
| C8-C7-C20 | 88.5 |
| C7-C8-N9 | 110.5 |
| C7-C8-C14 | 88.3 |
| N9-C8-C14 | 113.6 |
| C8-N9-O10 | 106.6 |
| N9-O10-C11 | 112.7 |